**Calculated tautomers (isolated molecules, 298.15 K, ±0.5 kcal/mol)**

tautomer A              tautomer B                ΔH (A to B) (kcal/mol)  ΔG (A to B) (kcal/mol)
CCc1cc(S)c(C(C)(C)C)o1  CC=C1CC(=S)C(C(C)(C)C)O1  14.6                    15.1
CCc1cc(S)c(C(C)(C)C)o1  CC=C1CC(S)=C(C(C)(C)C)O1  14.2                    13.7
CCc1cc(S)c(C(C)(C)C)o1  CCC1=CC(=S)C(C(C)(C)C)O1  1.4                     2.2
CCc1cc(S)c(C(C)(C)C)o1  CC=C1C=C(S)C(C(C)(C)C)O1  10.3                    10.4
Nc1cc(C(=O)O)on1        N=c1cc(C(=O)O)o[nH]1      20.8                    20.8